Reaction energies (computed, isolated molecules, 298.15 K, ±0.5 kcal/mol)

{"reaction": "CSCC=NCCO -> C=CN=CCSC + water (O)", "type": "loss of water", "reaction_enthalpy_kcal_per_mol": 6.6, "gibbs_energy_of_reaction_kcal_per_mol": -4.7, "log10_k": 3.5}
{"reaction": "CSCC=NCCO + chlorine (ClCl) -> OCCN=CCSCCl + hydrogen chloride (Cl)", "type": "chlorination of a saturated carbon", "reaction_enthalpy_kcal_per_mol": -27.3, "gibbs_energy_of_reaction_kcal_per_mol": -26.2, "log10_k": 19.2}
{"reaction": "CSCC=NCCO + hydrogen ([H][H]) -> CSCCNCCO", "type": "hydrogenation of the C=N bond", "reaction_enthalpy_kcal_per_mol": -20.1, "gibbs_energy_of_reaction_kcal_per_mol": -11.3, "log10_k": 8.3}
{"reaction": "CSCC=NCCO + methane (C) -> C=NCCO + CCSC", "type": "exchange of groups with methane", "reaction_enthalpy_kcal_per_mol": 9.3, "gibbs_energy_of_reaction_kcal_per_mol": 7.2, "log10_k": -5.2}